Calculated geometry of CC(C)(C)n1ccc(S(=O)(=O)NC2CCCC2)n1, C12H21N3O2S (gas phase, Å, at the energy minimum):

39
CC(C)(C)n1ccc(S(=O)(=O)NC2CCCC2)n1
H -1.811 -0.866 4.950
N 0.024 0.778 -1.196
H -2.368 -2.542 3.357
C 1.275 -1.795 -1.739
H -0.279 -0.367 -3.511
H 0.978 -1.239 -4.407
N -2.194 1.068 0.833
H 3.367 0.443 -3.346
C 0.780 -0.388 -3.756
H 3.323 -1.313 -3.479
S -1.435 2.418 0.339
H 1.857 -1.868 -0.820
C -1.568 -1.891 3.009
C 1.615 -0.511 -2.487
H 1.031 0.527 -4.292
H -0.675 -2.507 2.917
C 3.098 -0.474 -2.823
H -1.471 -1.730 0.804
H -0.261 -0.601 4.178
H -2.572 0.577 0.033
H 1.638 3.254 0.278
O -2.258 3.006 -0.664
H 3.714 -0.571 -1.930
C -1.513 0.211 1.807
H -3.021 -1.271 1.511
H 3.156 1.610 -1.320
H 1.504 -2.656 -2.366
C -1.939 -1.246 1.660
H -2.938 0.600 3.345
C -1.852 0.524 3.258
C 0.050 1.850 -0.409
C 2.106 1.581 -1.095
C -1.328 -0.713 3.987
H 0.217 -1.815 -1.485
H -0.427 0.282 1.671
C 1.334 2.399 -0.298
H -1.416 1.460 3.600
O -1.028 3.147 1.495
N 1.289 0.629 -1.610

Rotational constants (GHz): 0.537, 0.266, 0.211